# Acidities, computed (isolated molecules, 298.15 K, from a machine-learned potential, ±0.02 eV)

## NCCc1cccc(C=O)c1

| ion formed | atom | deprotonation enthalpy (eV) |
| --- | --- | --- |
| [NH-]CCc1cccc(C=O)c1 | N | 16.712 |

## C=Cc1c[nH]c2cc(N(C)C)ccc12

| ion formed | atom | deprotonation enthalpy (eV) |
| --- | --- | --- |
| C=Cc1c[n-]c2cc(N(C)C)ccc12 | N | 14.925 |

## C=C(C=Cc1ccc(C)cc1)CO

| ion formed | atom | deprotonation enthalpy (eV) |
| --- | --- | --- |
| C=C(C=Cc1ccc(C)cc1)C[O-] | O | 16.042 |

## O=C(OCCO)c1cccc(C2CC2)c1

| ion formed | atom | deprotonation enthalpy (eV) |
| --- | --- | --- |
| O=C(OCC[O-])c1cccc(C2CC2)c1 | O | 16.053 |

## CP(C)C(=O)CC(=O)CC(=O)O

| ion formed | atom | deprotonation enthalpy (eV) |
| --- | --- | --- |
| CP(C)C(=O)CC(=O)[CH-]C(=O)O | C | 14.061 |
| CP(C)C(=O)CC(=O)CC(=O)[O-] | O | 14.236 |
| CP(C)C(=O)[CH-]C(=O)CC(=O)O | C | 14.375 |

## CS(=O)(=O)c1cc(Cl)no1

| ion formed | atom | deprotonation enthalpy (eV) |
| --- | --- | --- |
| [CH2-]S(=O)(=O)c1cc(Cl)no1 | C | 15.012 |

## CC(C)c1ccc2c(Br)c[nH]c2c1

| ion formed | atom | deprotonation enthalpy (eV) |
| --- | --- | --- |
| CC(C)c1ccc2c(Br)c[n-]c2c1 | N | 14.803 |

## COc1cccc(CO)n1

| ion formed | atom | deprotonation enthalpy (eV) |
| --- | --- | --- |
| COc1cccc(C[O-])n1 | O | 16.018 |